**Geometry, computed (gas phase, Å, at the energy minimum)**

18
C4H8N2O2S2
H -3.573 0.862 1.601
H -3.802 -0.169 0.175
C 1.205 -0.316 0.558
H -0.065 -1.480 1.622
C 2.996 0.266 -2.221
H -4.205 -0.796 1.798
H 0.334 1.195 -0.462
C -1.262 -0.061 0.774
H 3.177 -0.721 -1.803
S 2.501 -1.226 1.011
O -2.231 -0.712 1.421
N -0.060 -0.668 1.027
S 2.635 1.430 -0.902
O -1.437 0.912 0.073
N 1.226 0.759 -0.257
C -3.540 -0.158 1.229
H 2.193 0.246 -2.953
H 3.907 0.634 -2.691
SMILES: COC(=O)NC(=S)NSC

29
C12H15NO
C -0.728 -0.082 0.553
H 0.462 -1.228 -1.661
H 0.263 2.892 2.837
C 0.038 -4.128 -1.949
C 0.224 0.857 0.139
C -0.452 -1.710 -1.334
H -2.007 -1.760 0.053
O 0.170 -4.953 -2.830
C 0.590 1.927 0.946
C -1.109 -1.239 -0.267
N 0.657 -4.232 -0.745
H 1.261 -5.017 -0.586
H 0.682 0.761 -0.838
H 2.204 3.277 1.286
C -1.331 0.088 1.801
H -1.439 1.267 3.589
H 2.225 2.511 -0.291
H 0.236 3.878 -0.980
C -0.972 1.152 2.621
C 1.570 2.959 0.457
C -0.016 2.064 2.198
H -1.873 -3.238 -1.778
H -0.933 -2.719 -3.170
H -2.076 -0.624 2.132
H 0.221 4.648 0.602
C 0.863 4.174 -0.140
C -0.880 -2.920 -2.102
H 1.582 4.913 -0.492
H 0.568 -3.515 -0.051
SMILES: CCc1cccc(/C=C/CC(N)=O)c1

19
C8H8N2O
O -1.958 -0.019 1.575
H -0.787 2.117 0.429
C 1.386 -0.300 -0.493
C 0.204 -0.361 2.517
H 2.499 -1.735 -1.636
C -0.755 0.191 -1.405
C -0.093 1.337 0.739
H -1.782 -0.651 0.870
H 0.825 1.810 1.087
C -0.747 0.605 1.922
C -0.471 -0.711 -2.425
H -0.997 1.332 2.692
N 0.968 -1.110 2.954
H -1.194 -0.891 -3.210
H 2.159 -0.179 0.254
N 0.672 -1.393 -2.512
C 1.576 -1.177 -1.553
H -1.697 0.724 -1.399
C 0.192 0.411 -0.407
SMILES: N#C[C@H](O)Cc1ccncc1

17
C4H6N2O5
C 0.515 -1.710 -0.852
O -2.267 -1.784 -0.135
C 0.740 1.146 -0.339
H 1.713 2.261 1.201
H 2.767 1.574 -0.031
O 1.659 -1.477 -1.103
H -1.136 -2.592 -1.042
O 0.109 1.189 -1.345
H 1.769 2.990 -0.431
H -2.956 0.011 1.424
O -0.209 -2.675 -1.374
C 1.811 2.067 0.136
N -1.993 0.065 1.150
C -1.546 -0.921 0.351
O 0.560 0.133 0.616
H -1.356 0.643 1.661
N -0.179 -0.921 0.113
SMILES: CC(=O)ON(C(N)=O)C(=O)O

23
C7H13FOS
C -1.161 -0.825 0.865
C 1.779 0.050 -0.536
C -1.380 0.370 -0.057
C -0.318 1.469 0.025
C 0.290 -1.236 1.066
C 1.126 -1.279 -0.209
H -1.583 -0.589 1.848
O -1.918 -1.879 0.270
H 1.925 -2.012 -0.097
H 2.495 -0.088 -1.348
S -1.036 3.103 -0.347
H -1.932 -2.619 0.879
H 0.482 1.028 -1.909
C 0.870 1.207 -0.902
H -2.363 0.784 0.158
H 0.286 -2.222 1.537
H 0.765 -0.566 1.784
H 0.517 -1.601 -1.057
F 2.538 0.438 0.578
H -1.491 2.783 -1.565
H 1.492 2.099 -0.954
H 0.033 1.589 1.052
H -1.418 -0.005 -1.082
SMILES: O[C@H]1CC[C@H](F)C[C@@H](S)C1